Distorted molecules, calculated positions (Å) and forces (eV/Å, ±0.009). Atoms in the order of the SMILES, hydrogens last

# C=C[C@H]([SiH3])C[C@@H](C=C)OC(F)(F)F

Energy above the relaxed shape: 1.856 eV

atom,x (Å),y (Å),z (Å),Fx (eV/Å),Fy (eV/Å),Fz (eV/Å)
C1,0.735,-2.289,1.630,-2.158,0.114,-1.714
C2,-0.344,-1.855,0.929,-0.176,1.821,0.898
C3,-0.988,-0.425,1.078,2.670,-0.791,1.344
Si4,-2.641,-0.488,1.935,0.579,-1.830,-1.988
C5,-1.021,0.305,-0.223,0.719,-1.873,-2.490
C6,0.326,0.685,-0.861,2.863,-4.179,0.449
C7,0.308,1.086,-2.277,-4.429,6.949,4.675
C8,0.737,0.584,-3.324,3.286,-4.194,-5.963
O9,0.962,1.687,0.016,-2.189,-0.167,-0.738
C10,2.237,1.602,0.201,1.229,-3.950,-0.889
F11,2.569,0.308,0.837,-0.401,2.742,-0.630
F12,2.644,2.580,0.909,0.818,0.711,1.052
F13,2.940,1.525,-0.950,-0.052,0.319,0.549
H14,1.178,-1.626,2.327,0.601,0.238,0.527
H15,1.085,-3.286,1.437,0.336,-0.141,0.275
H16,-0.917,-2.394,0.204,0.226,-0.976,-0.350
H17,-0.248,0.099,1.727,-0.645,-0.003,-0.005
H18,-2.399,-1.037,3.208,-0.085,-0.557,1.329
H19,-3.463,-1.407,1.034,0.116,0.514,0.661
H20,-3.137,0.809,1.977,-0.927,1.702,0.145
H21,-1.532,1.208,-0.213,-1.496,1.598,0.331
H22,-1.540,-0.402,-0.950,0.528,1.090,0.439
H23,1.043,-0.282,-0.909,-1.481,1.884,0.801
H24,-0.218,2.098,-2.358,0.426,-1.173,-0.099
H25,0.640,0.941,-4.406,0.025,-0.292,2.012
H26,1.323,-0.351,-3.173,-0.382,0.442,-0.621

# C=CCC(=O)SC[C@H]1CO1

Energy above the relaxed shape: 0.252 eV

atom,x (Å),y (Å),z (Å),Fx (eV/Å),Fy (eV/Å),Fz (eV/Å)
C1,3.003,1.817,2.034,0.073,0.152,0.018
C2,1.699,1.630,1.852,0.336,-0.962,-0.023
C3,1.130,0.216,1.691,-4.327,4.332,0.176
C4,0.256,0.221,0.413,0.566,-0.494,0.189
O5,-0.633,0.997,0.162,0.278,-0.064,0.331
S6,0.756,-1.089,-0.671,-0.098,0.006,-0.131
C7,-0.439,-0.863,-2.006,0.008,-0.033,-0.012
C8,-1.716,-1.607,-1.741,0.041,-0.013,-0.017
C9,-2.881,-0.923,-1.190,-0.031,0.024,0.033
O10,-2.807,-1.249,-2.586,-0.007,0.000,-0.015
H11,3.691,0.982,2.082,-0.005,0.030,-0.005
H12,3.415,2.809,2.143,0.036,0.015,0.011
H13,1.024,2.476,1.799,-0.118,-0.219,-0.018
H14,0.363,0.090,2.503,0.775,-0.219,-0.508
H15,1.823,-0.508,1.703,2.469,-2.541,-0.003
H16,-0.633,0.203,-2.110,0.010,-0.011,0.002
H17,0.043,-1.233,-2.910,-0.016,0.000,-0.014
H18,-1.613,-2.674,-1.573,-0.002,0.006,0.000
H19,-2.801,0.131,-0.960,-0.003,-0.019,-0.005
H20,-3.618,-1.489,-0.635,0.016,0.009,-0.011

# O=CC/C=C/Cc1ccccc1

Energy above the relaxed shape: 0.639 eV

atom,x (Å),y (Å),z (Å),Fx (eV/Å),Fy (eV/Å),Fz (eV/Å)
O1,2.407,2.211,-1.950,-0.740,0.826,0.730
C2,2.873,1.216,-2.402,1.607,-0.824,-1.586
C3,2.160,-0.100,-2.661,1.057,0.107,2.783
C4,0.773,-0.051,-2.160,-1.726,-1.778,1.255
C5,0.264,-0.915,-1.207,0.658,2.664,-2.299
C6,-1.128,-0.855,-0.701,0.290,2.155,0.348
C7,-1.206,-0.384,0.753,1.195,0.357,-1.651
C8,-1.869,-1.092,1.676,-2.502,-3.159,0.934
C9,-1.992,-0.694,3.023,-0.464,-1.282,-1.915
C10,-1.415,0.444,3.407,2.144,2.624,0.018
C11,-0.649,1.223,2.481,-1.204,-2.552,-1.068
C12,-0.541,0.776,1.155,0.015,1.140,0.684
H13,3.945,1.228,-2.784,-0.644,-0.115,0.408
H14,2.777,-0.862,-2.086,-0.708,0.629,-0.706
H15,2.275,-0.315,-3.683,0.012,-0.331,-1.435
H16,0.106,0.681,-2.616,0.119,-0.106,0.131
H17,0.940,-1.579,-0.760,0.795,-1.076,0.626
H18,-1.585,-1.792,-0.809,-0.839,-1.312,-0.049
H19,-1.672,-0.105,-1.301,0.054,-0.441,0.062
H20,-2.417,-2.069,1.364,1.061,1.779,0.518
H21,-2.566,-1.299,3.666,-0.445,-0.520,0.790
H22,-1.403,0.764,4.425,-0.291,0.144,0.527
H23,-0.135,2.079,2.763,0.675,1.399,0.643
H24,0.015,1.379,0.429,-0.121,-0.327,0.251

# OB(O)/C=C/C=C\c1cccs1

Energy above the relaxed shape: 1.449 eV

atom,x (Å),y (Å),z (Å),Fx (eV/Å),Fy (eV/Å),Fz (eV/Å)
O1,-0.743,1.461,4.660,1.931,-5.974,-1.870
B2,-0.575,1.304,3.326,-0.352,1.452,-2.105
O3,-0.737,2.438,2.457,0.267,-1.682,0.788
C4,-0.241,-0.090,2.602,-0.520,2.601,2.210
C5,-0.092,-0.159,1.279,0.131,-0.346,0.239
C6,0.238,-1.406,0.704,1.006,-3.055,-2.451
C7,0.444,-1.770,-0.633,-0.676,3.178,1.903
C8,0.421,-0.854,-1.771,-0.695,-0.733,0.787
C9,0.563,-1.284,-3.065,1.122,-7.148,1.911
C10,0.503,-0.382,-4.009,-0.993,5.445,-4.766
C11,0.179,0.907,-3.506,0.374,-2.255,1.057
S12,-0.001,0.820,-1.760,0.540,-0.050,-1.351
H13,-1.014,2.220,4.995,-1.745,5.217,2.005
H14,-0.997,3.247,2.895,0.033,0.006,0.123
H15,-0.120,-0.905,3.288,0.133,-0.753,-0.229
H16,-0.213,0.729,0.689,-0.063,0.205,-0.136
H17,0.411,-2.291,1.357,-0.414,1.020,-0.049
H18,0.659,-2.775,-0.846,0.308,-1.091,-0.315
H19,0.717,-2.483,-3.314,-0.268,3.319,0.818
H20,0.588,-0.504,-5.140,0.002,-0.113,1.876
H21,0.056,1.820,-4.017,-0.120,0.756,-0.447